Interaction energies of C1CO1 and C1=CCC=C1, C···C, calculated (isolated molecules, molecules kept rigid in the shapes that they have in contact, zero with the same shapes far apart, from a machine-learned potential, ±0.1 kcal/mol):

distance (Å)  interaction energy (kcal/mol)
3.16          -1.6
3.36          -3.4
3.56          -3.8
3.76          -3.6
3.96          -3.2
4.26          -2.4
4.56          -1.8
5.06          -1.0
5.56          -0.6
6.56          -0.2
7.56          -0.1
9.56          0.0